# Bond dissociation enthalpies of CCOC1(C(F)F)CCC2(S(N)(=O)=O)CCNC12, calculated (isolated molecules, 298.15 K, from a machine-learned potential, ±0.7 kcal/mol)

bond: radicals formed, bond dissociation enthalpy (kcal/mol)
C-S: CCOC1(C(F)F)CC[C]2CCNC21 + N[S](=O)=O, 76.4
N-S: CCOC1(C(F)F)CCC2([S](=O)=O)CCNC12 + [NH2], 77.2
C-O: [CH2]C + NS(=O)(=O)C12CCNC1C([O])(C(F)F)CC2, 83.0
C-O: CC[O] + NS(=O)(=O)C12CCNC1[C](C(F)F)CC2, 83.0
C-C: [CH3] + [CH2]OC1(C(F)F)CCC2(S(N)(=O)=O)CCNC12, 88.1
C-C: CCO[C]1CCC2(S(N)(=O)=O)CCNC12 + F[CH]F, 88.6
C-H: CCOC1(C(F)F)CCC2(S(N)(=O)=O)CCN[C]12 + [H], 90.7
C-H: CCOC1(C(F)F)CCC2(S(N)(=O)=O)C[CH]NC12 + [H], 93.4
N-H: CCOC1(C(F)F)CCC2(S(N)(=O)=O)CC[N]C12 + [H], 94.3
C-H: C[CH]OC1(C(F)F)CCC2(S(N)(=O)=O)CCNC12 + [H], 94.9
C-H: CCOC1(C(F)F)CCC2(S(N)(=O)=O)[CH]CNC12 + [H], 97.7
C-H: CCOC1(C(F)F)C[CH]C2(S(N)(=O)=O)CCNC12 + [H], 98.0
C-H: CCOC1(C(F)F)[CH]CC2(S(N)(=O)=O)CCNC12 + [H], 100.5
C-H: CCOC1([C](F)F)CCC2(S(N)(=O)=O)CCNC12 + [H], 101.0
C-H: [CH2]COC1(C(F)F)CCC2(S(N)(=O)=O)CCNC12 + [H], 102.3
N-H: CCOC1(C(F)F)CCC2(S([NH])(=O)=O)CCNC12 + [H], 104.6
C-F: CCOC1([CH]F)CCC2(S(N)(=O)=O)CCNC12 + [F], 118.1